## Calculated enthalpies of isomers of C11H20O3 (isolated molecules, 298.15 K, from a machine-learned potential, ±0.6 kcal/mol)

isomer                               ΔH relative to the lowest isomer listed (kcal/mol)
C[C@@H](C[C@@H]1CO1)OC(=O)CC(C)(C)C  0.0
COCCC(=O)O[C@@H](C)CC1CCC1           7.5